**Reaction enthalpies from bond strengths (computed, isolated molecules, 298.15 K, bond dissociation enthalpies in kcal/mol, ±0.5 kcal/mol)**

CC(=O)CC(O)C(C)O + BrBr → CC(=O)CC(O)Br + CC(O)Br; broken C-C in CC(=O)CC(O)C(C)O 85.1, Br-Br in BrBr 46.0; formed C-Br in CC(=O)CC(O)Br 69.0, C-Br in CC(O)Br 69.8; ΔH 131.1 - 138.8 = -7.7 kcal/mol